Bond dissociation enthalpy by substituent, calculated (isolated molecules, 298.15 K, ±0.02 eV)

substituent,molecule,product,bond dissociation enthalpy (eV)
2-furyl,S=C(CCl)OCc1ccco1,S=C([CH]Cl)OCc1ccco1 + [H],3.686
H,COC(=S)CCl,COC(=S)[CH]Cl + [H],3.692
vinyl,C=CCOC(=S)CCl,C=CCOC(=S)[CH]Cl + [H],3.695
dimethylphosphino,CP(C)COC(=S)CCl,CP(C)COC(=S)[CH]Cl + [H],3.700
methoxymethyl,COCCOC(=S)CCl,COCCOC(=S)[CH]Cl + [H],3.703

substituent,molecule,product,bond dissociation enthalpy (eV)
carboxy,COC(=O)CC(OC)(OC)C(=O)O,CO[C](CC(=O)OC)C(=O)O + C[O],3.407
methoxymethyl,COCC(CC(=O)OC)(OC)OC,COC[C](CC(=O)OC)OC + C[O],3.823
methyl,COC(=O)CC(C)(OC)OC,CO[C](C)CC(=O)OC + C[O],3.855
H,COC(=O)CC(OC)OC,CO[CH]CC(=O)OC + C[O],3.862
hydroxy,COC(=O)CC(O)(OC)OC,CO[C](O)CC(=O)OC + C[O],3.959

substituent,molecule,product,bond dissociation enthalpy (eV)
ethyl,CCc1cccc2cc(C(=O)O)[nH]c12,CCc1[c]ccc2cc(C(=O)O)[nH]c12 + [H],4.896
cyclopropyl,O=C(O)c1cc2cccc(C3CC3)c2[nH]1,O=C(O)c1cc2cc[c]c(C3CC3)c2[nH]1 + [H],4.907
formyl,O=Cc1cccc2cc(C(=O)O)[nH]c12,O=Cc1[c]ccc2cc(C(=O)O)[nH]c12 + [H],4.932
hydroxy,O=C(O)c1cc2cccc(O)c2[nH]1,O=C(O)c1cc2cc[c]c(O)c2[nH]1 + [H],4.937
chloro,O=C(O)c1cc2cccc(Cl)c2[nH]1,O=C(O)c1cc2cc[c]c(Cl)c2[nH]1 + [H],4.975